Calculated positions (Å) and forces (eV/Å, ±0.009), distorted molecules. Atoms in the order of the SMILES, hydrogens last

# C#C[C@H](C=O)/C=C\Cl

Energy above the relaxed shape: 0.119 eV

Positions:
C1 -0.192 -1.151 -2.434
C2 0.053 -0.523 -1.421
C3 0.363 0.150 -0.157
C4 1.705 -0.378 0.312
O5 1.885 -0.803 1.439
C6 -0.706 -0.008 0.861
C7 -1.412 1.029 1.348
Cl8 -1.170 2.660 0.906
H9 -0.438 -1.674 -3.341
H10 0.518 1.203 -0.391
H11 2.501 -0.425 -0.431
H12 -0.939 -0.958 1.228
H13 -2.195 0.836 2.127

Forces:
C1 0.080 0.340 0.437
C2 -0.369 -0.701 -0.895
C3 0.376 -0.085 -0.596
C4 -0.034 -0.810 1.475
O5 -0.074 0.441 -0.906
C6 -0.350 2.237 -0.063
C7 -0.494 -1.507 0.867
Cl8 -0.062 0.279 -0.023
H9 0.150 0.252 0.442
H10 -0.047 0.188 0.080
H11 0.188 0.168 -0.288
H12 -0.203 -1.300 0.405
H13 0.840 0.499 -0.936

# O=C(CC1CCC1)/N=C\CCO

Energy above the relaxed shape: 0.543 eV

Positions:
O1 -1.034 -0.334 0.745
C2 0.138 -0.076 0.776
C3 0.786 0.811 -0.270
C4 -0.249 1.438 -1.157
C5 -1.136 2.561 -0.632
C6 -0.996 3.329 -1.998
C7 0.289 2.512 -2.210
N8 1.043 -0.593 1.687
C9 1.309 -1.792 1.851
C10 0.856 -2.891 0.977
C11 -0.274 -3.693 1.710
O12 -1.506 -3.057 1.640
H13 1.378 1.560 0.254
H14 1.514 0.205 -0.858
H15 -0.834 0.714 -1.678
H16 -2.119 2.306 -0.259
H17 -0.619 3.167 0.181
H18 -1.789 3.032 -2.648
H19 -0.903 4.417 -1.939
H20 0.491 2.119 -3.218
H21 1.177 3.030 -1.840
H22 1.953 -2.087 2.719
H23 1.685 -3.554 0.819
H24 0.503 -2.568 0.011
H25 -0.431 -4.735 1.166
H26 0.031 -3.940 2.695
H27 -1.385 -2.056 1.517

Forces:
O1 -1.237 -0.350 0.664
C2 1.901 -0.233 -1.393
C3 0.017 -0.289 0.205
C4 1.244 1.819 -0.879
C5 0.218 1.426 0.966
C6 0.451 -0.282 1.455
C7 -0.051 -1.102 -0.342
N8 -0.708 2.390 0.842
C9 0.945 -1.675 0.496
C10 -0.784 -1.174 0.738
C11 -0.003 -1.830 -2.960
O12 -0.152 2.207 0.031
H13 0.049 0.146 -0.052
H14 -0.471 0.209 0.407
H15 -0.401 -0.591 -0.270
H16 -0.232 -0.062 -0.032
H17 -0.434 -0.811 -0.878
H18 -0.401 -0.053 -0.597
H19 -0.103 -0.233 -0.130
H20 -0.002 0.266 0.298
H21 -0.120 -0.069 0.054
H22 -0.490 0.327 -0.697
H23 0.473 -0.453 -0.074
H24 -0.230 0.271 -0.235
H25 0.517 2.005 0.955
H26 0.265 -0.003 1.198
H27 -0.259 -1.856 0.231

# CSC/C(O)=C\c1cccs1

Energy above the relaxed shape: 3.239 eV

Positions:
C1 -2.178 -0.887 -1.920
S2 -1.570 -2.395 -1.143
C3 -0.277 -1.669 -0.100
C4 0.785 -1.000 -0.919
O5 1.221 -1.696 -2.002
C6 1.314 0.208 -0.674
C7 1.015 1.029 0.494
C8 0.906 0.679 1.817
C9 0.643 1.800 2.346
C10 0.504 2.953 1.983
S11 0.759 2.727 0.305
H12 -2.974 -1.179 -2.601
H13 -2.576 -0.210 -1.168
H14 -1.387 -0.393 -2.480
H15 0.136 -2.509 0.461
H16 -0.718 -0.966 0.603
H17 0.548 -2.363 -2.203
H18 2.022 0.591 -1.398
H19 1.073 -0.329 2.168
H20 0.491 1.699 3.737
H21 0.299 3.935 2.373

Forces:
C1 0.023 -0.002 -0.024
S2 0.001 -0.004 0.015
C3 -0.020 0.007 0.004
C4 0.019 -0.025 -0.016
O5 -0.009 0.001 0.019
C6 0.048 0.134 -0.138
C7 0.339 -0.545 -1.886
C8 1.545 -5.302 -5.269
C9 -1.757 -3.103 17.466
C10 -0.690 8.129 -4.944
S11 0.240 0.489 -2.348
H12 0.002 -0.002 0.006
H13 -0.011 0.012 0.013
H14 -0.011 -0.005 0.008
H15 0.005 -0.016 -0.006
H16 -0.011 -0.004 -0.005
H17 0.004 -0.004 -0.003
H18 -0.011 -0.019 -0.016
H19 -0.115 0.378 0.373
H20 0.389 0.246 -3.564
H21 0.020 -0.368 0.315

# C=CCc1cccnc1CC(=O)O

Energy above the relaxed shape: 2.903 eV

Positions:
C1 1.873 1.610 0.428
C2 1.524 1.867 -0.851
C3 0.714 0.805 -1.694
C4 0.239 -0.264 -0.918
C5 0.888 -1.584 -1.113
C6 0.536 -2.746 -0.490
C7 -0.489 -2.681 0.477
N8 -1.072 -1.517 0.718
C9 -0.778 -0.365 0.033
C10 -1.629 0.735 0.364
C11 -1.555 1.176 1.884
O12 -1.573 2.288 2.183
O13 -1.868 0.149 2.652
H14 2.381 2.394 0.852
H15 1.682 0.788 0.959
H16 1.679 2.758 -1.262
H17 -0.224 1.453 -2.033
H18 1.197 0.595 -2.574
H19 1.745 -1.604 -1.967
H20 1.096 -3.671 -0.696
H21 -0.769 -3.433 1.041
H22 -1.145 1.693 -0.112
H23 -2.554 0.613 0.015
H24 -1.775 -0.592 2.218

Forces:
C1 -0.170 2.652 -3.953
C2 -1.460 -5.621 1.998
C3 -2.347 6.356 1.078
C4 0.408 -6.518 1.319
C5 1.636 2.293 -2.719
C6 0.043 -0.777 0.539
C7 2.141 4.428 -3.111
N8 -0.369 0.367 -0.288
C9 1.118 -1.960 -0.442
C10 5.248 5.118 1.302
C11 -2.483 -4.075 -3.461
O12 0.712 3.828 1.724
O13 -0.389 6.208 5.450
H14 1.133 1.539 1.515
H15 -0.698 -3.137 1.690
H16 0.845 3.421 -1.732
H17 1.625 -1.210 0.393
H18 1.301 -1.003 -1.936
H19 -2.030 -0.036 2.228
H20 -0.505 0.496 0.102
H21 -1.324 -3.732 2.551
H22 -1.284 -1.702 0.501
H23 -3.932 -0.381 -0.854
H24 0.783 -6.550 -3.893

# COC[C@H](O)/C=C\C(=O)C(F)F

Energy above the relaxed shape: 0.246 eV

Positions:
C1 -0.541 2.387 2.674
O2 0.307 1.996 1.621
C3 -0.314 1.188 0.667
C4 0.664 0.914 -0.413
O5 1.125 2.147 -0.971
C6 0.024 0.230 -1.608
C7 -0.187 -1.124 -1.682
C8 0.244 -2.114 -0.668
O9 0.655 -1.875 0.452
C10 0.129 -3.605 -1.111
F11 -1.167 -3.833 -1.418
F12 0.870 -3.761 -2.225
H13 -0.884 1.517 3.215
H14 -1.430 2.922 2.255
H15 0.016 3.055 3.335
H16 -0.662 0.292 1.067
H17 -1.177 1.702 0.258
H18 1.484 0.338 -0.015
H19 1.353 2.711 -0.202
H20 -0.278 0.837 -2.411
H21 -0.647 -1.514 -2.600
H22 0.447 -4.272 -0.311

Forces:
C1 -0.605 0.541 -0.615
O2 0.776 0.274 0.233
C3 -0.469 1.207 -0.218
C4 0.123 0.642 -1.896
O5 0.384 0.502 1.034
C6 0.330 -2.673 1.941
C7 0.061 1.118 -0.541
C8 -0.082 -0.375 0.051
O9 -0.120 0.063 -0.354
C10 -0.009 1.384 0.448
F11 -0.088 -0.285 -0.147
F12 0.032 -0.370 -0.122
H13 -0.146 -0.234 0.315
H14 0.539 -0.269 0.407
H15 -0.098 -0.179 -0.183
H16 -0.488 -1.723 0.948
H17 -0.323 0.336 -0.262
H18 0.326 -0.270 0.083
H19 -0.166 -0.437 -0.697
H20 -0.270 0.781 -0.762
H21 0.236 0.047 0.537
H22 0.059 -0.082 -0.201

# CP(C)/C(CC1CC1)=N\O

Energy above the relaxed shape: 9.699 eV

Positions:
C1 -0.052 -0.508 2.402
P2 0.690 -1.330 0.987
C3 -0.106 -3.054 1.150
C4 -0.124 -0.544 -0.435
C5 -0.781 0.715 -0.362
C6 0.286 1.680 -0.583
C7 0.983 2.233 -1.414
C8 0.200 3.341 -0.745
N9 -0.352 -1.251 -1.671
O10 0.240 -2.470 -1.857
H11 -1.219 -0.585 2.186
H12 0.314 -1.148 3.096
H13 0.282 0.460 2.295
H14 -0.014 -3.402 2.198
H15 0.354 -3.639 0.137
H16 -1.220 -3.139 0.867
H17 -1.447 1.040 -1.302
H18 -1.266 0.872 0.605
H19 0.967 1.682 0.508
H20 0.682 1.757 -2.535
H21 1.923 2.544 -1.520
H22 -1.005 3.384 -1.106
H23 0.647 4.048 -0.258
H24 0.046 -2.691 -2.543

Forces:
C1 -4.381 -0.600 -3.840
P2 0.775 -1.543 -0.874
C3 -0.760 -0.359 -3.735
C4 -1.005 -6.721 -4.667
C5 -2.275 2.826 -3.169
C6 -2.099 -2.013 18.502
C7 2.800 4.393 -15.521
C8 -8.061 -6.480 -5.237
N9 0.110 3.635 3.284
O10 7.151 6.948 23.933
H11 2.284 0.256 1.231
H12 0.696 -1.041 3.032
H13 0.663 2.168 0.902
H14 0.601 -0.274 -0.934
H15 -0.715 0.940 3.513
H16 1.397 0.705 0.638
H17 0.424 -1.711 1.943
H18 -0.120 0.232 -0.484
H19 -1.515 -0.568 -2.244
H20 0.528 1.965 1.947
H21 4.039 -0.091 0.450
H22 3.717 0.761 0.856
H23 2.386 3.449 3.242
H24 -6.639 -6.876 -22.765

# C/C=N\C(=O)CCl

Energy above the relaxed shape: 4.776 eV

Positions:
C1 -0.795 1.698 -0.182
C2 0.631 1.239 -0.484
N3 0.927 0.249 -0.640
C4 0.146 -1.029 -0.715
O5 -0.577 -1.455 -1.581
C6 0.579 -1.972 0.636
Cl7 0.149 -0.869 2.094
H8 -1.363 2.245 -0.818
H9 -0.830 2.215 0.772
H10 -1.703 0.711 -0.133
H11 1.275 2.033 -0.782
H12 -0.044 -2.792 0.742
H13 1.544 -2.175 0.723

Forces:
C1 -2.023 -4.074 2.671
C2 -10.757 26.970 2.961
N3 7.511 -31.107 -5.412
C4 1.547 -0.571 2.720
O5 1.123 1.149 0.726
C6 -4.271 4.809 -1.246
Cl7 0.410 -0.894 -0.925
H8 -0.601 2.198 -2.570
H9 -0.028 -0.124 0.253
H10 3.197 2.415 0.321
H11 0.955 1.370 0.533
H12 -1.159 -1.461 -0.127
H13 4.095 -0.678 0.095

# C=C/C=C(\NC(C)=O)C(=O)CC#N

Energy above the relaxed shape: 0.588 eV

Positions:
C1 -1.915 -3.472 0.385
C2 -1.107 -2.477 0.377
C3 -1.099 -1.430 -0.633
C4 -0.345 -0.298 -0.616
N5 0.398 0.041 0.521
C6 1.646 0.618 0.407
C7 2.329 1.007 1.660
O8 2.188 0.744 -0.680
C9 -0.495 0.662 -1.730
O10 -0.880 0.257 -2.815
C11 -0.242 2.158 -1.556
C12 -0.511 2.681 -0.242
N13 -0.803 3.095 0.874
H14 -1.881 -4.245 1.163
H15 -2.675 -3.604 -0.427
H16 -0.365 -2.348 1.189
H17 -1.746 -1.556 -1.478
H18 0.035 -0.079 1.433
H19 2.108 0.311 2.498
H20 1.943 2.006 1.956
H21 3.412 1.107 1.537
H22 0.856 2.293 -1.731
H23 -0.839 2.659 -2.233

Forces:
C1 -3.009 -3.371 -0.568
C2 2.970 3.454 0.693
C3 0.366 0.270 -0.024
C4 -0.656 -0.780 0.762
N5 1.252 0.662 -0.653
C6 0.342 -0.890 -0.668
C7 -0.165 0.638 1.549
O8 -0.390 0.193 -0.073
C9 -0.467 -0.462 -0.914
O10 0.272 0.480 0.499
C11 2.238 -1.206 1.115
C12 -1.857 2.228 6.436
N13 1.575 -2.052 -5.684
H14 -0.057 0.408 -0.416
H15 0.758 0.100 0.875
H16 -0.469 -0.260 -0.503
H17 -0.226 -0.036 -0.340
H18 -0.494 -0.109 0.598
H19 0.134 0.417 -0.524
H20 0.155 -0.531 -0.066
H21 -0.416 -0.216 -0.216
H22 -0.898 0.054 -0.212
H23 -0.959 1.011 -1.665